**Enthalpies of isomers of C9H14OSi (computed, gas phase, 298.15 K, machine-learned potential, ±2 kJ/mol)**

{"isomer": "C[SiH2]OCc1ccc(C)cc1", "enthalpy_above_the_lowest_of_these_kj_per_mol": 0}
{"isomer": "C[Si](C)(C)c1cccc(O)c1", "enthalpy_above_the_lowest_of_these_kj_per_mol": 1}
{"isomer": "OCCCc1cccc([SiH3])c1", "enthalpy_above_the_lowest_of_these_kj_per_mol": 144}
{"isomer": "COc1ccc(CC[SiH3])cc1", "enthalpy_above_the_lowest_of_these_kj_per_mol": 173}